# Computed conformers of CP(C)[C@H]1C[C@H]1c1ccccc1 (gas phase, atoms numbered as in the SMILES, hydrogens last, ±0.1 kcal/mol)

conformer: shape | energy above the lowest (kcal/mol)
- 1: C1-P2-C4-C5 102°; C5-C6-C7-C8 167° | 0.00
- 2: C1-P2-C4-C5 -12°; C5-C6-C7-C8 136° | 1.36
- 3: C1-P2-C4-C5 -151°; C5-C6-C7-C8 -26° | 3.02